Conformers (computed, isolated molecules, atoms numbered as in the SMILES, hydrogens last, machine-learned potential, ±0.4 kJ/mol):

CNC[C@@H]1C[C@H](O)OCN1

conformer,shape,energy above the lowest (kJ/mol)
1,C1-N2-C3-C4 -169°; N2-C3-C4-C5 70°; C5-C6-O7-H21 -38°; C3 on C4 axial; O7 on C6 axial; hydrogen bond O7-H···N2 1.84 Å,0.0
2,C1-N2-C3-C4 -164°; N2-C3-C4-C5 72°; C5-C6-O7-H21 -175°; C3 on C4 equatorial; O7 on C6 equatorial,5.0
3,C1-N2-C3-C4 -75°; N2-C3-C4-C5 -57°; C5-C6-O7-H21 -174°; C3 on C4 equatorial; O7 on C6 equatorial,5.9
4,C1-N2-C3-C4 -107°; N2-C3-C4-C5 62°; C5-C6-O7-H21 -65°; C3 on C4 equatorial; O7 on C6 equatorial,6.2
5,C1-N2-C3-C4 -165°; N2-C3-C4-C5 71°; C5-C6-O7-H21 -62°; C3 on C4 equatorial; O7 on C6 equatorial,6.3

CNC[C@@H]1CC[C@@H](C(C)=O)C1

conformer,shape,energy above the lowest (kJ/mol)
1,C1-N2-C3-C4 177°; N2-C3-C4-C5 -180°; C6-C7-C8-C9 -159°,0.0
2,C1-N2-C3-C4 -177°; N2-C3-C4-C5 -64°; C6-C7-C8-C9 -74°,0.5
3,C1-N2-C3-C4 175°; N2-C3-C4-C5 177°; C6-C7-C8-C9 -77°,1.4
4,C1-N2-C3-C4 -177°; N2-C3-C4-C5 -63°; C6-C7-C8-C9 -157°,1.8
5,C1-N2-C3-C4 72°; N2-C3-C4-C5 175°; C6-C7-C8-C9 -158°,1.9

CNC[C@@H]1CC[C@H](C(C)=O)C1

conformer,shape,energy above the lowest (kJ/mol)
1,C1-N2-C3-C4 178°; N2-C3-C4-C5 -64°; C6-C7-C8-C9 85°,0.0
2,C1-N2-C3-C4 180°; N2-C3-C4-C5 -65°; C6-C7-C8-C9 169°,0.1
3,C1-N2-C3-C4 179°; N2-C3-C4-C5 179°; C6-C7-C8-C9 169°,0.2
4,C1-N2-C3-C4 -179°; N2-C3-C4-C5 -179°; C6-C7-C8-C9 168°,0.7
5,C1-N2-C3-C4 178°; N2-C3-C4-C5 61°; C6-C7-C8-C9 169°,2.1

CNC[C@@H]1CCOC1

conformer,shape,energy above the lowest (kJ/mol)
1,C1-N2-C3-C4 176°; N2-C3-C4-C5 49°; hydrogen bond N2-H···O7 2.26 Å,0.0
2,C1-N2-C3-C4 -177°; N2-C3-C4-C5 -178°,0.4
3,C1-N2-C3-C4 179°; N2-C3-C4-C5 -64°,2.5
4,C1-N2-C3-C4 178°; N2-C3-C4-C5 177°,3.0
5,C1-N2-C3-C4 -179°; N2-C3-C4-C5 -63°,3.2